Conformers (computed, isolated molecules, atoms numbered as in the SMILES, hydrogens last, ±0.4 kJ/mol):

COC/C(=C/CF)C1CC1:

| conformer | shape | ΔE (kJ/mol) |
| --- | --- | --- |
| 1 | C1-O2-C3-C4 -180°; O2-C3-C4-C5 3°; C4-C5-C6-F7 -106°; C3-C4-C8-C9 -135° | 0.0 |
| 2 | C1-O2-C3-C4 176°; O2-C3-C4-C5 120°; C4-C5-C6-F7 -107°; C3-C4-C8-C9 -136° | 1.2 |
| 3 | C1-O2-C3-C4 -82°; O2-C3-C4-C5 -10°; C4-C5-C6-F7 -106°; C3-C4-C8-C9 -67° | 1.6 |
| 4 | C1-O2-C3-C4 69°; O2-C3-C4-C5 -123°; C4-C5-C6-F7 -137°; C3-C4-C8-C9 136° | 1.9 |
| 5 | C1-O2-C3-C4 73°; O2-C3-C4-C5 -106°; C4-C5-C6-F7 -125°; C3-C4-C8-C9 -49° | 3.3 |

COC/C(=C\CF)C1CC1:

| conformer | shape | ΔE (kJ/mol) |
| --- | --- | --- |
| 1 | C1-O2-C3-C4 -69°; O2-C3-C4-C5 -51°; C4-C5-C6-F7 -146°; C3-C4-C8-C9 33° | 0.0 |
| 2 | C1-O2-C3-C4 69°; O2-C3-C4-C5 50°; C4-C5-C6-F7 144°; C3-C4-C8-C9 -154° | 0.1 |
| 3 | C1-O2-C3-C4 180°; O2-C3-C4-C5 -55°; C4-C5-C6-F7 -141°; C3-C4-C8-C9 156° | 0.8 |
| 4 | C1-O2-C3-C4 -176°; O2-C3-C4-C5 -74°; C4-C5-C6-F7 -129°; C3-C4-C8-C9 -80° | 1.6 |
| 5 | C1-O2-C3-C4 73°; O2-C3-C4-C5 -109°; C4-C5-C6-F7 115°; C3-C4-C8-C9 -87° | 1.7 |

O=C(Nc1cccnc1)[C@H]1NC[C@H](CCO)c2ccccc21:

| conformer | shape | ΔE (kJ/mol) |
| --- | --- | --- |
| 1 | O1-C2-N3-C4 1°; C2-N3-C4-C5 2°; O1-C2-C10-N11 -166°; C12-C13-C14-C15 50°; C13-C14-C15-O16 -79°; hydrogen bond N3-H···N11 2.02 Å | 0.0 |
| 2 | O1-C2-N3-C4 1°; C2-N3-C4-C5 3°; O1-C2-C10-N11 42°; C12-C13-C14-C15 -63°; C13-C14-C15-O16 -172° | 3.5 |
| 3 | O1-C2-N3-C4 -1°; C2-N3-C4-C5 -172°; O1-C2-C10-N11 46°; C12-C13-C14-C15 87°; C13-C14-C15-O16 -61° | 9.3 |
| 4 | O1-C2-N3-C4 2°; C2-N3-C4-C5 177°; O1-C2-C10-N11 151°; C12-C13-C14-C15 -66°; C13-C14-C15-O16 -178°; hydrogen bond N3-H···N11 2.13 Å | 10.0 |
| 5 | O1-C2-N3-C4 -1°; C2-N3-C4-C5 9°; O1-C2-C10-N11 -177°; C12-C13-C14-C15 58°; C13-C14-C15-O16 59°; hydrogen bond N3-H···N11 2.03 Å | 13.6 |

C#CC1(CC)CC(Cl)(Cl)C1:

| conformer | shape | ΔE (kJ/mol) |
| --- | --- | --- |
| 1 | C2-C3-C4-C5 -60° | 0.0 |
| 2 | C2-C3-C4-C5 -180° | 8.2 |

CSc1ccc2ccc(C(F)(F)F)cc2n1:

| conformer | shape | ΔE (kJ/mol) |
| --- | --- | --- |
| 1 | C1-S2-C3-C4 180°; C8-C9-C10-F11 -179° | 0.0 |
| 2 | C1-S2-C3-C4 180°; C8-C9-C10-F11 -2° | 2.5 |
| 3 | C1-S2-C3-C4 0°; C8-C9-C10-F11 -177° | 13.6 |

CP(C)(=O)c1cccc(-c2ccccc2)c1:

| conformer | shape | ΔE (kJ/mol) |
| --- | --- | --- |
| 1 | C1-P2-C5-C6 -55°; C8-C9-C10-C11 -143° | 0.0 |
| 2 | C1-P2-C5-C6 126°; C8-C9-C10-C11 142° | 0.2 |